Calculated enthalpies of homolysis of CS(=O)(=O)CC(=O)c1cccc([N+](=O)[O-])c1 (gas phase, 298.15 K, ±0.6 kcal/mol)

bond	radicals formed	enthalpy of homolysis (kcal/mol)
C-S	[CH3] + O=C(C[S](=O)=O)c1cccc([N+](=O)[O-])c1	74.4
C-S	C[S](=O)=O + [CH2]C(=O)c1cccc([N+](=O)[O-])c1	63.9
C-C	[CH2]S(C)(=O)=O + O=[C]c1cccc([N+](=O)[O-])c1	86.0
C-C	CS(=O)(=O)C[C]=O + O=[N+]([O-])c1c[c]ccc1	100.0
C-H	[CH2]S(=O)(=O)CC(=O)c1cccc([N+](=O)[O-])c1 + [H]	104.8
C-H	CS(=O)(=O)[CH]C(=O)c1cccc([N+](=O)[O-])c1 + [H]	99.0
C-H	CS(=O)(=O)CC(=O)c1[c]ccc([N+](=O)[O-])c1 + [H]	113.0
C-H	CS(=O)(=O)CC(=O)c1c[c]cc([N+](=O)[O-])c1 + [H]	114.0
C-H	CS(=O)(=O)CC(=O)c1cc[c]c([N+](=O)[O-])c1 + [H]	115.9
C-H	CS(=O)(=O)CC(=O)c1[c]c([N+](=O)[O-])ccc1 + [H]	115.0
C-N	CS(=O)(=O)CC(=O)c1c[c]ccc1 + O=[N+][O-]	72.2